Deprotonation enthalpies, computed (gas phase, 298.15 K, from a machine-learned potential, ±3 kJ/mol):

CN(COc1cccc([Si](C)(C)C)c1)C1CCNC(OCCO)S1

ion formed,atom,deprotonation enthalpy (kJ/mol)
CN(COc1cccc([Si](C)(C)C)c1)C1CCNC(OCC[O-])S1,O,1514

COC(=O)C1CCC(=O)C(S(C)(=O)=O)C1

ion formed,atom,deprotonation enthalpy (kJ/mol)
COC(=O)C1CCC(=O)[C-](S(C)(=O)=O)C1,C,1417
COC(=O)C1C[CH-]C(=O)C(S(C)(=O)=O)C1,C,1462
[CH2-]S(=O)(=O)C1CC(C(=O)OC)CCC1=O,C,1493
COC(=O)[C-]1CCC(=O)C(S(C)(=O)=O)C1,C,1498